Conformers of CC(=O)N[C@H]1CCCSCS[C@@H]1C (calculated, gas phase, atoms numbered as in the SMILES, hydrogens last, ±0.1 kcal/mol)

conformer: shape, relative energy (kcal/mol)
- 1: C1-C2-N4-C5 -180°; C2-N4-C5-C6 87°, 0.00
- 2: C1-C2-N4-C5 -176°; C2-N4-C5-C6 130°, 1.04
- 3: C1-C2-N4-C5 176°; C2-N4-C5-C6 -68°, 2.25
- 4: C1-C2-N4-C5 9°; C2-N4-C5-C6 91°, 2.49
- 5: C1-C2-N4-C5 178°; C2-N4-C5-C6 -82°, 2.75